# House of single atoms of N, N16, calculated

Start (Å):
N (-3.08, -0.02, -0.07); N (-1.66, 0.05, -0.07); N (-0.26, -0.11, 0.04); N (1.25, -0.02, 0.01); N (2.68, -0.04, 0.03); N (3.03, 1.00, 0.09); N (3.04, 2.51, 0.01); N (2.99, 3.77, 0.04); N (2.22, 4.90, 0.05); N (1.14, 5.91, 0.09); N (0.07, 6.84, -0.10); N (-0.72, 6.12, -0.01); N (-1.73, 5.19, -0.02); N (-2.90, 4.23, -0.06); N (-2.96, 2.76, -0.04); N (-2.92, 1.39, -0.05)

Relaxed: N6, 2 N3 and 2 N2
Energy released: 780 kcal/mol, ±2%

Heated to 2200 K, 1.5 ps at each temperature: 2 N3 and 5 N2 (nitrogen)

# Spiral of single atoms of H, H28

Start (Å):
H (-0.93, 0.03, 0.06); H (-0.76, -0.93, 0.02); H (0.14, -1.29, -0.02); H (1.01, -1.21, 0.02); H (1.56, -0.51, 0.05); H (1.87, 0.47, 0.06); H (1.53, 1.26, -0.06); H (0.89, 1.90, 0.04); H (-0.02, 2.23, -0.07); H (-0.93, 2.25, -0.10); H (-1.65, 1.81, 0.05); H (-2.36, 1.09, -0.03); H (-2.73, 0.17, 0.02); H (-2.72, -0.81, -0.05); H (-2.41, -1.68, -0.02); H (-1.88, -2.42, -0.03); H (-0.92, -2.82, -0.02); H (-0.18, -3.03, 0.02); H (0.70, -3.17, -0.08); H (1.72, -2.74, -0.07); H (2.46, -2.27, -0.02); H (3.03, -1.54, -0.01); H (3.50, -0.87, 0.10); H (3.60, 0.05, -0.10); H (3.53, 1.08, 0.07); H (3.20, 1.92, -0.03); H (2.72, 2.66, -0.05); H (2.09, 3.42, 0.00)

Relaxed: 14 H2 (hydrogen)
Energy released: 20.4 eV, ±2%

# Stick-man of single atoms of S, S19

Start (Å):
S 2.03 -0.03 0.00
S 0.95 1.82 0.06
S -1.02 1.74 0.02
S -1.98 0.00 -0.13
S -0.96 -1.67 0.01
S 0.93 -1.78 -0.02
S -0.03 -4.17 -0.11
S 0.03 -6.01 -0.01
S 0.01 -8.02 -0.04
S -4.70 -1.17 0.00
S -2.90 -2.21 -0.08
S 2.65 -3.48 0.09
S 4.66 -3.08 0.09
S -3.31 -13.34 0.08
S -2.38 -11.90 0.02
S -1.44 -10.31 -0.13
S 1.45 -10.30 -0.03
S 2.30 -11.86 -0.05
S 3.30 -13.34 0.07

Relaxed: S10, S4, S3 and S2
Energy released: 17.1 eV, ±2%

Relaxed positions (Å):
S 1.16 -2.06 1.88
S 0.64 -0.62 0.49
S -1.40 -0.71 0.33
S -1.77 -1.89 -1.33
S -1.80 -3.77 -0.69
S 1.43 -3.76 0.88
S -1.70 -6.66 1.40
S -1.30 -5.42 2.77
S 0.73 -6.31 -1.37
S -4.59 -2.21 0.22
S -3.81 -3.95 0.17
S 3.44 -3.49 0.01
S 3.98 -1.69 0.35
S -1.38 -9.54 -1.39
S -0.37 -9.71 0.21
S 2.12 -6.88 0.06
S 2.12 -7.79 -1.80
S 0.90 -11.56 -2.08
S 1.18 -11.09 -0.26

Heated to 2200 K, 1.5 ps at each temperature: S4, S3 and 6 S2

# Wheel of single atoms of S and Zn, Zn16S11

Start (Å):
Zn 5.84 0.03 0.02
S 5.22 2.03 -0.05
S 4.32 3.56 0.02
S 2.93 4.94 -0.06
Zn 0.97 5.56 0.05
S -0.93 5.59 0.04
S -2.97 4.94 0.01
Zn -4.23 3.62 -0.06
S -5.23 1.99 0.05
Zn -5.87 -0.01 0.02
Zn -5.28 -2.00 -0.03
Zn -4.39 -3.57 -0.04
Zn -2.89 -5.05 -0.00
S -0.91 -5.46 0.07
Zn 0.91 -5.51 -0.00
S 2.89 -4.91 -0.02
Zn 4.24 -3.47 -0.06
Zn 5.20 -1.91 0.02
S -3.87 0.15 0.09
Zn -2.09 -0.03 -0.06
S 0.15 0.04 0.03
Zn 1.89 0.02 0.14
Zn 3.76 -0.09 0.05
S -0.03 -3.85 -0.10
Zn 0.09 -1.99 -0.06
Zn -0.06 1.84 -0.08
Zn -0.14 3.88 0.05

Relaxed: Zn16S11
Energy released: 48.1 eV, ±2%

Relaxed positions (Å):
Zn (4.93, 0.63, -0.05); S (5.59, 2.67, 0.36); S (1.45, 2.58, -0.69); S (2.32, 3.96, -2.17); Zn (0.78, 5.22, -1.12); S (-0.73, 6.32, -0.20); S (-4.18, 5.38, 0.98); Zn (-5.25, 3.83, 0.04); S (-6.35, 2.22, -0.90); Zn (-5.25, 0.79, 0.24); Zn (-3.99, -0.76, 1.43); Zn (-2.42, -4.21, 1.76); Zn (-0.91, -5.49, 0.49); S (0.11, -7.29, -0.19); Zn (2.02, -6.47, -0.63); S (4.05, -5.89, -1.08); Zn (3.76, -3.77, -0.93); Zn (3.77, -1.31, -0.70); S (-2.58, -2.05, 2.54); Zn (-0.88, -1.57, 1.03); S (0.08, 0.46, 1.17); Zn (1.66, 0.22, -0.51); Zn (3.72, 3.29, -0.47); S (-0.32, -3.23, -0.43); Zn (1.55, -2.23, -0.97); Zn (-1.25, 2.37, 0.64); Zn (-2.16, 4.63, 0.40)

Heated to 2200 K, 1.5 ps at each temperature: Zn15S11 and Zn